Reaction thermochemistry, calculated (isolated molecules, 298.15 K, machine-learned potential, ±0.02 eV)

reaction: type; heat of reaction (eV)
- OCC(O)CBr ⇌ OCC=CBr + water, O: loss of water; 0.678
- OCC(O)CBr + chlorine, ClCl ⇌ OCC(O)C(Cl)Br + hydrogen chloride, Cl: chlorination of a saturated carbon; -1.085
- OCC(O)CBr + methane, C ⇌ bromomethane, CBr + CC(O)CO: exchange of groups with methane; 0.200
- OCC(O)CBr ⇌ C=C(O)CO + hydrogen bromide, Br: loss of hydrogen bromide; 0.611
- OCC(O)CBr + chlorine, ClCl ⇌ OC(Cl)C(O)CBr + hydrogen chloride, Cl: chlorination of a saturated carbon; -1.392
- OCC(O)CBr ⇌ O=C(CO)CBr + hydrogen, [H][H]: loss of hydrogen from the alcohol; 0.804
- OCC(O)CBr ⇌ O=CC(O)CBr + hydrogen, [H][H]: loss of hydrogen from the alcohol; 0.868
- OCC(O)CBr + methane, C ⇌ ethanol, CCO + OCCBr: exchange of groups with methane; 0.334